Enthalpies of isomers, computed (isolated molecules, 298.15 K)

C10H19N3O4S (±0.3 kcal/mol)

isomer: enthalpy above the lowest of these (kcal/mol)
CS(=O)(=O)C[C@H]1CN[C@@H]2CCN(C(N)=O)CO[C@H]12: 2.9
CS(=O)(=O)C[C@H]1CN[C@H]2CCN(C(N)=O)CO[C@@H]12: 0.6
CS(=O)(=O)C[C@H]1CN[C@@H]2CCN(C(N)=O)CO[C@@H]12: 0.1
CS(=O)(=O)C[C@H]1CN[C@H]2CCN(C(N)=O)CO[C@H]12: 0.0

C13H13NO2 (±0.7 kcal/mol)

C=C[C@H]1C[C@@H]1/C=C/c1ccc([N+](=O)[O-])cc1: 111.0
C=CC/C=C/C=C/c1ccc([N+](=O)[O-])cc1: 102.0
CC#C/C=N\OC(=O)Cc1ccc(C)cc1: 76.5
CC(C)c1ccc2cccc([N+](=O)[O-])c2c1: 60.6
C=C[C@H](OC/C=C\C#N)Oc1ccccc1: 57.5
C#CCCC(=O)C(=O)Cc1ccc(N)cc1: 51.0
C=C/C=C(/C(=O)C(C)=O)c1ccc(N)cc1: 33.3
N#CCC(=O)/C=C/[C@H](O)Cc1ccccc1: 29.9
Nc1ccc(/C=C(\O)Cc2ccco2)cc1: 28.6
CC(=O)C[C@H](CC=O)c1ccc(C#N)cc1: 17.7
N#CCCC(=O)/C=C(\O)Cc1ccccc1: 11.4
COC(=O)c1cc2ccncc2c(C)c1C: 0.0

C11H16NO4P (±0.3 kcal/mol)

CP(C)[C@H](O)[C@H](O)Cc1ccc([N+](=O)[O-])cc1: 0.9
CP(C)[C@H](O)[C@@H](O)Cc1ccc([N+](=O)[O-])cc1: 0.0

C11H16N4O3S2 (±0.9 kcal/mol)

O=S(=O)(N[C@]12CCC[C@H]1[C@@H]1CCC[C@@H]1S2)c1nnno1: 83.4
O=Cc1[nH]nnc1S(=O)(=O)N[C@]12CCCC[C@H]1CCS2: 53.1
Cc1[nH]nc(S(N)(=O)=O)c1Sc1ncoc1C(C)(C)C: 41.7
NC(=O)[C@H]1CCC[C@@H](S(=O)(=O)Nc2cccnn2)SC1: 37.6
CC(=O)N[C@H]1CCC[C@@H]1NS(=O)(=O)c1nccnc1S: 25.9
CSc1cccc(S(=O)(=O)N[C@H]2CCN(C(N)=O)C2)n1: 14.9
NC(=O)[C@H]1CCS[C@@H](CO)C[C@H]1C(=O)Nc1ncsn1: 0.0